# Calculated conformers (gas phase, atoms numbered as in the SMILES, hydrogens last, machine-learned potential, ±0.4 kJ/mol)

## COCC[C@H](CN)OC(C)=O

conformer,shape,relative energy (kJ/mol)
1,C1-O2-C3-C4 -166°; O2-C3-C4-C5 67°; C3-C4-C5-C6 -170°; C4-C5-C6-N7 -179°; C5-C6-N7-H22 69°,0.0
2,C1-O2-C3-C4 178°; O2-C3-C4-C5 177°; C3-C4-C5-C6 -176°; C4-C5-C6-N7 -57°; C5-C6-N7-H22 179°,3.3
3,C1-O2-C3-C4 180°; O2-C3-C4-C5 -177°; C3-C4-C5-C6 -63°; C4-C5-C6-N7 -56°; C5-C6-N7-H22 64°,4.4
4,C1-O2-C3-C4 178°; O2-C3-C4-C5 173°; C3-C4-C5-C6 54°; C4-C5-C6-N7 60°; C5-C6-N7-H22 -171°,5.9
5,C1-O2-C3-C4 -80°; O2-C3-C4-C5 -74°; C3-C4-C5-C6 59°; C4-C5-C6-N7 173°; C5-C6-N7-H22 67°,6.9

## COCC[C@H](CN)P(C)C

conformer,shape,relative energy (kJ/mol)
1,C1-O2-C3-C4 180°; O2-C3-C4-C5 -55°; C3-C4-C5-C6 -60°; C4-C5-C6-N7 -64°; C5-C6-N7-H21 169°,0.0
2,C1-O2-C3-C4 178°; O2-C3-C4-C5 56°; C3-C4-C5-C6 -178°; C4-C5-C6-N7 -63°; C5-C6-N7-H21 -62°,1.8
3,C1-O2-C3-C4 180°; O2-C3-C4-C5 -56°; C3-C4-C5-C6 -57°; C4-C5-C6-N7 -70°; C5-C6-N7-H21 61°,2.7
4,C1-O2-C3-C4 178°; O2-C3-C4-C5 58°; C3-C4-C5-C6 -180°; C4-C5-C6-N7 58°; C5-C6-N7-H21 -62°,3.4
5,C1-O2-C3-C4 78°; O2-C3-C4-C5 -174°; C3-C4-C5-C6 -52°; C4-C5-C6-N7 -52°; C5-C6-N7-H21 -178°,5.6

## COCC[C@H](CN)[N+](=O)[O-]

conformer,shape,relative energy (kJ/mol)
1,C1-O2-C3-C4 -178°; O2-C3-C4-C5 59°; C3-C4-C5-C6 -177°; C4-C5-C6-N7 -47°; C5-C6-N7-H21 179°,0.0
2,C1-O2-C3-C4 176°; O2-C3-C4-C5 -76°; C3-C4-C5-C6 54°; C4-C5-C6-N7 59°; C5-C6-N7-H21 -86°,2.0
3,C1-O2-C3-C4 176°; O2-C3-C4-C5 176°; C3-C4-C5-C6 180°; C4-C5-C6-N7 -176°; C5-C6-N7-H21 67°,2.2
4,C1-O2-C3-C4 -176°; O2-C3-C4-C5 60°; C3-C4-C5-C6 -179°; C4-C5-C6-N7 68°; C5-C6-N7-H21 58°,2.8
5,C1-O2-C3-C4 -176°; O2-C3-C4-C5 59°; C3-C4-C5-C6 177°; C4-C5-C6-N7 64°; C5-C6-N7-H21 157°,4.4

## COCC[C@H](CN)c1ccc(N)cc1

conformer,shape,relative energy (kJ/mol)
1,C1-O2-C3-C4 -177°; O2-C3-C4-C5 59°; C3-C4-C5-C6 -178°; C4-C5-C6-N7 176°; C5-C6-N7-H25 -61°,0.0
2,C1-O2-C3-C4 -175°; O2-C3-C4-C5 60°; C3-C4-C5-C6 -178°; C4-C5-C6-N7 175°; C5-C6-N7-H25 61°,1.2
3,C1-O2-C3-C4 179°; O2-C3-C4-C5 176°; C3-C4-C5-C6 -175°; C4-C5-C6-N7 178°; C5-C6-N7-H25 56°,4.3
4,C1-O2-C3-C4 -177°; O2-C3-C4-C5 62°; C3-C4-C5-C6 -173°; C4-C5-C6-N7 -65°; C5-C6-N7-H25 -58°,6.4
5,C1-O2-C3-C4 -180°; O2-C3-C4-C5 -57°; C3-C4-C5-C6 -62°; C4-C5-C6-N7 177°; C5-C6-N7-H25 63°,7.4

## COCC[C@H](F)CN

conformer,shape,relative energy (kJ/mol)
1,C1-O2-C3-C4 177°; O2-C3-C4-C5 -65°; C3-C4-C5-F6 -62°; C4-C5-C7-N8 178°; C5-C7-N8-H19 -55°,0.0
2,C1-O2-C3-C4 177°; O2-C3-C4-C5 -64°; C3-C4-C5-F6 -63°; C4-C5-C7-N8 56°; C5-C7-N8-H19 -178°,1.1
3,C1-O2-C3-C4 -180°; O2-C3-C4-C5 -76°; C3-C4-C5-F6 -179°; C4-C5-C7-N8 52°; C5-C7-N8-H19 53°,2.0
4,C1-O2-C3-C4 179°; O2-C3-C4-C5 56°; C3-C4-C5-F6 -179°; C4-C5-C7-N8 179°; C5-C7-N8-H19 -179°,5.1
5,C1-O2-C3-C4 -178°; O2-C3-C4-C5 -177°; C3-C4-C5-F6 -60°; C4-C5-C7-N8 57°; C5-C7-N8-H19 64°,6.9

## COc1ccc([C@H](CN)CC(C)(C)C)cc1

conformer,shape,relative energy (kJ/mol)
1,C1-O2-C3-C4 -1°; C5-C6-C7-C8 -112°; C6-C7-C8-N9 60°; C7-C8-N9-H25 180°; C6-C7-C10-C11 -68°,0.0
2,C1-O2-C3-C4 180°; C5-C6-C7-C8 -113°; C6-C7-C8-N9 57°; C7-C8-N9-H25 -57°; C6-C7-C10-C11 -67°,0.6
3,C1-O2-C3-C4 -180°; C5-C6-C7-C8 -106°; C6-C7-C8-N9 63°; C7-C8-N9-H25 180°; C6-C7-C10-C11 -133°,4.5
4,C1-O2-C3-C4 0°; C5-C6-C7-C8 -94°; C6-C7-C8-N9 -66°; C7-C8-N9-H25 -59°; C6-C7-C10-C11 -75°,5.6
5,C1-O2-C3-C4 0°; C5-C6-C7-C8 -109°; C6-C7-C8-N9 -72°; C7-C8-N9-H25 165°; C6-C7-C10-C11 -70°,8.5